Heats of reaction, calculated (isolated molecules, 298.15 K, ±0.6 kcal/mol):

| reaction | type | heat of reaction (kcal/mol) | ΔG (kcal/mol) |
| --- | --- | --- | --- |
| O=C(O)CC#CCS + ClCl → O=C(O)CC#CC(S)Cl + Cl | chlorination of a saturated carbon | -24.7 | -24.1 |
| CC(C)CN=CCCN + ClCl → CC(C)CN=CCC(N)Cl + Cl | chlorination of a saturated carbon | -34.7 | -34.1 |